Enthalpies of homolysis (calculated, gas phase, 298.15 K, ±0.02 eV)

**CC(O)C(O)CO**

| bond | radicals formed | enthalpy of homolysis (eV) |
| --- | --- | --- |
| O-H | CC(O)C([O])CO + [H] | 4.690 |
| O-H | CC([O])C(O)CO + [H] | 4.583 |
| O-H | CC(O)C(O)C[O] + [H] | 4.576 |
| C-H | [CH2]C(O)C(O)CO + [H] | 4.449 |
| C-O | CC(O)[CH]CO + [OH] | 4.296 |
| C-O | C[CH]C(O)CO + [OH] | 4.267 |
| C-O | [CH2]C(O)C(C)O + [OH] | 4.195 |
| C-H | CC(O)C(O)[CH]O + [H] | 4.136 |
| C-H | CC(O)[C](O)CO + [H] | 4.129 |
| C-H | C[C](O)C(O)CO + [H] | 4.091 |
| C-C | CC(O)[CH]O + [CH2]O | 3.760 |
| C-C | [CH3] + O[CH]C(O)CO | 3.723 |
| C-C | C[CH]O + O[CH]CO | 3.680 |

**CC(O)C(O)Cc1ccccc1**

| bond | radicals formed | enthalpy of homolysis (eV) |
| --- | --- | --- |
| C-H | CC(O)C(O)Cc1cc[c]cc1 + [H] | 4.901 |
| C-H | CC(O)C(O)Cc1c[c]ccc1 + [H] | 4.885 |
| C-H | CC(O)C(O)Cc1[c]cccc1 + [H] | 4.885 |
| O-H | CC(O)C([O])Cc1ccccc1 + [H] | 4.668 |
| O-H | CC([O])C(O)Cc1ccccc1 + [H] | 4.619 |
| C-C | [CH2]C(O)C(C)O + [c]1ccccc1 | 4.541 |
| C-H | [CH2]C(O)C(O)Cc1ccccc1 + [H] | 4.463 |
| C-O | CC(O)[CH]Cc1ccccc1 + [OH] | 4.282 |
| C-O | C[CH]C(O)Cc1ccccc1 + [OH] | 4.246 |
| C-H | CC(O)[C](O)Cc1ccccc1 + [H] | 4.109 |
| C-H | C[C](O)C(O)Cc1ccccc1 + [H] | 4.072 |
| C-H | CC(O)C(O)[CH]c1ccccc1 + [H] | 3.897 |
| C-C | [CH3] + O[CH]C(O)Cc1ccccc1 | 3.801 |
| C-C | C[CH]O + O[CH]Cc1ccccc1 | 3.711 |
| C-C | CC(O)[CH]O + [CH2]c1ccccc1 | 3.341 |

**CC(O)C(O)O**

| bond | radicals formed | enthalpy of homolysis (eV) |
| --- | --- | --- |
| O-H | CC([O])C(O)O + [H] | 4.710 |
| O-H | CC(O)C([O])O + [H] | 4.597 |
| C-H | [CH2]C(O)C(O)O + [H] | 4.474 |
| C-O | CC(O)[CH]O + [OH] | 4.433 |
| C-O | C[CH]C(O)O + [OH] | 4.291 |
| C-H | CC(O)[C](O)O + [H] | 4.221 |
| C-H | C[C](O)C(O)O + [H] | 4.121 |
| C-C | C[CH]O + O[CH]O | 3.932 |
| C-C | [CH3] + O[CH]C(O)O | 3.838 |

**CC(O)C(O)Oc1ccccc1**

| bond | radicals formed | enthalpy of homolysis (eV) |
| --- | --- | --- |
| C-H | CC(O)C(O)Oc1cc[c]cc1 + [H] | 4.926 |
| C-H | CC(O)C(O)Oc1[c]cccc1 + [H] | 4.917 |
| C-H | CC(O)C(O)Oc1c[c]ccc1 + [H] | 4.877 |
| O-H | CC([O])C(O)Oc1ccccc1 + [H] | 4.679 |
| O-H | CC(O)C([O])Oc1ccccc1 + [H] | 4.651 |
| C-H | [CH2]C(O)C(O)Oc1ccccc1 + [H] | 4.471 |
| C-O | CC(O)[CH]Oc1ccccc1 + [OH] | 4.403 |
| C-O | CC(O)C([O])O + [c]1ccccc1 | 4.362 |
| C-O | C[CH]C(O)Oc1ccccc1 + [OH] | 4.290 |
| C-H | CC(O)[C](O)Oc1ccccc1 + [H] | 4.283 |
| C-H | C[C](O)C(O)Oc1ccccc1 + [H] | 4.127 |
| C-C | [CH3] + O[CH]C(O)Oc1ccccc1 | 3.881 |
| C-C | C[CH]O + O[CH]Oc1ccccc1 | 3.852 |
| C-O | CC(O)[CH]O + [O]c1ccccc1 | 3.169 |

**CC(O)C(O)S(C)(=O)=O**

| bond | radicals formed | enthalpy of homolysis (eV) |
| --- | --- | --- |
| O-H | CC([O])C(O)S(C)(=O)=O + [H] | 4.788 |
| O-H | CC(O)C([O])S(C)(=O)=O + [H] | 4.760 |
| C-H | [CH2]S(=O)(=O)C(O)C(C)O + [H] | 4.542 |
| C-H | [CH2]C(O)C(O)S(C)(=O)=O + [H] | 4.521 |
| C-O | CC(O)[CH]S(C)(=O)=O + [OH] | 4.297 |
| C-O | C[CH]C(O)S(C)(=O)=O + [OH] | 4.216 |
| C-H | CC(O)[C](O)S(C)(=O)=O + [H] | 4.159 |
| C-H | C[C](O)C(O)S(C)(=O)=O + [H] | 4.126 |
| C-C | [CH3] + CS(=O)(=O)C(O)[CH]O | 3.828 |
| C-C | C[CH]O + CS(=O)(=O)[CH]O | 3.724 |
| C-S | CC(O)[CH]O + C[S](=O)=O | 3.126 |
| C-S | CC(O)C(O)[S](=O)=O + [CH3] | 3.093 |

**CC(O)C(O)[N+](=O)[O-]**

| bond | radicals formed | enthalpy of homolysis (eV) |
| --- | --- | --- |
| O-H | CC(O)C([O])[N+](=O)[O-] + [H] | 4.710 |
| O-H | CC([O])C(O)[N+](=O)[O-] + [H] | 4.697 |
| C-H | [CH2]C(O)C(O)[N+](=O)[O-] + [H] | 4.467 |
| C-O | CC(O)[CH][N+](=O)[O-] + [OH] | 4.226 |
| C-O | C[CH]C(O)[N+](=O)[O-] + [OH] | 4.192 |
| C-H | C[C](O)C(O)[N+](=O)[O-] + [H] | 4.127 |
| C-C | [CH3] + O=[N+]([O-])C(O)[CH]O | 3.785 |
| C-H | CC(O)[C](O)[N+](=O)[O-] + [H] | 3.784 |
| C-C | C[CH]O + O=[N+]([O-])[CH]O | 3.372 |
| C-N | CC(O)[CH]O + O=[N+][O-] | 2.697 |

**CC(O)C(O)c1ccc(C(F)(F)F)cc1**

| bond | radicals formed | enthalpy of homolysis (eV) |
| --- | --- | --- |
| C-F | CC(O)C(O)c1ccc([C](F)F)cc1 + [F] | 5.162 |
| C-H | CC(O)C(O)c1c[c]c(C(F)(F)F)cc1 + [H] | 4.953 |
| C-H | CC(O)C(O)c1[c]cc(C(F)(F)F)cc1 + [H] | 4.918 |
| C-C | CC(O)C(O)c1cc[c]cc1 + F[C](F)F | 4.794 |
| O-H | CC([O])C(O)c1ccc(C(F)(F)F)cc1 + [H] | 4.639 |
| O-H | CC(O)C([O])c1ccc(C(F)(F)F)cc1 + [H] | 4.627 |
| C-H | [CH2]C(O)C(O)c1ccc(C(F)(F)F)cc1 + [H] | 4.442 |
| C-C | CC(O)[CH]O + FC(F)(F)c1cc[c]cc1 | 4.399 |
| C-O | C[CH]C(O)c1ccc(C(F)(F)F)cc1 + [OH] | 4.242 |
| C-H | C[C](O)C(O)c1ccc(C(F)(F)F)cc1 + [H] | 4.089 |
| C-C | [CH3] + O[CH]C(O)c1ccc(C(F)(F)F)cc1 | 3.846 |
| C-O | CC(O)[CH]c1ccc(C(F)(F)F)cc1 + [OH] | 3.756 |
| C-H | CC(O)[C](O)c1ccc(C(F)(F)F)cc1 + [H] | 3.608 |
| C-C | C[CH]O + O[CH]c1ccc(C(F)(F)F)cc1 | 3.175 |

**CC(O)C(O)c1ccc(F)cc1**

| bond | radicals formed | enthalpy of homolysis (eV) |
| --- | --- | --- |
| C-F | CC(O)C(O)c1cc[c]cc1 + [F] | 5.489 |
| C-H | CC(O)C(O)c1c[c]c(F)cc1 + [H] | 4.991 |
| C-H | CC(O)C(O)c1[c]cc(F)cc1 + [H] | 4.905 |
| O-H | CC(O)C([O])c1ccc(F)cc1 + [H] | 4.625 |
| O-H | CC([O])C(O)c1ccc(F)cc1 + [H] | 4.621 |
| C-H | [CH2]C(O)C(O)c1ccc(F)cc1 + [H] | 4.452 |
| C-C | CC(O)[CH]O + Fc1cc[c]cc1 | 4.421 |
| C-O | C[CH]C(O)c1ccc(F)cc1 + [OH] | 4.262 |
| C-H | C[C](O)C(O)c1ccc(F)cc1 + [H] | 4.086 |
| C-C | [CH3] + O[CH]C(O)c1ccc(F)cc1 | 3.857 |
| C-O | CC(O)[CH]c1ccc(F)cc1 + [OH] | 3.780 |
| C-H | CC(O)[C](O)c1ccc(F)cc1 + [H] | 3.673 |
| C-C | C[CH]O + O[CH]c1ccc(F)cc1 | 3.232 |